Computed bonds broken and formed (gas phase, 298.15 K, bond dissociation enthalpies in kJ/mol, machine-learned potential, ±2 kJ/mol):

BrCCCc1cccs1 + F -> FCc1cccs1 + CCBr; broken C-C in BrCCCc1cccs1 309.8, F-H in F 570.3; formed C-F in FCc1cccs1 397.3, C-H in CCBr 416.6; ΔH 880.1 - 813.9 = 66.2 kJ/mol

C#CCC(Br)CCCOC + F -> COCCCC(F)Br + C#CC; broken C-C in C#CCC(Br)CCCOC 325.3, F-H in F 570.3; formed C-F in COCCCC(F)Br 467.1, C-H in C#CC 382.9; ΔH 895.6 - 850.0 = 45.6 kJ/mol